Computed bond dissociation enthalpy by substituent (isolated molecules, 298.15 K, machine-learned potential, ±0.02 eV)

{"substituent": "benzyl", "molecule": "OCCSCCc1ccccc1", "product": "OCCS[CH]Cc1ccccc1 + [H]", "bond_dissociation_enthalpy_ev": 4.020}
{"substituent": "methylsulfonyl", "molecule": "CS(=O)(=O)CSCCO", "product": "CS(=O)(=O)[CH]SCCO + [H]", "bond_dissociation_enthalpy_ev": 4.088}
{"substituent": "amino", "molecule": "NCSCCO", "product": "N[CH]SCCO + [H]", "bond_dissociation_enthalpy_ev": 3.940}
{"substituent": "trifluoromethyl", "molecule": "OCCSCC(F)(F)F", "product": "OCCS[CH]C(F)(F)F + [H]", "bond_dissociation_enthalpy_ev": 4.082}
{"substituent": "isopropyl", "molecule": "CC(C)CSCCO", "product": "CC(C)[CH]SCCO + [H]", "bond_dissociation_enthalpy_ev": 4.028}

{"substituent": "dimethylamino", "molecule": "COCNS(=O)(=O)c1cccc(N(C)C)c1", "product": "CO[CH]NS(=O)(=O)c1cccc(N(C)C)c1 + [H]", "bond_dissociation_enthalpy_ev": 4.101}
{"substituent": "trifluoromethyl", "molecule": "COCNS(=O)(=O)c1cccc(C(F)(F)F)c1", "product": "CO[CH]NS(=O)(=O)c1cccc(C(F)(F)F)c1 + [H]", "bond_dissociation_enthalpy_ev": 4.119}
{"substituent": "formyl", "molecule": "COCNS(=O)(=O)c1cccc(C=O)c1", "product": "CO[CH]NS(=O)(=O)c1cccc(C=O)c1 + [H]", "bond_dissociation_enthalpy_ev": 4.094}
{"substituent": "acetamido", "molecule": "COCNS(=O)(=O)c1cccc(NC(C)=O)c1", "product": "CO[CH]NS(=O)(=O)c1cccc(NC(C)=O)c1 + [H]", "bond_dissociation_enthalpy_ev": 4.095}
{"substituent": "ethynyl", "molecule": "C#Cc1cccc(S(=O)(=O)NCOC)c1", "product": "C#Cc1cccc(S(=O)(=O)N[CH]OC)c1 + [H]", "bond_dissociation_enthalpy_ev": 4.119}

{"substituent": "carbamoyl", "molecule": "CC#CNC(=S)NC(N)=O", "product": "CC#CNC(=S)[N]C(N)=O + [H]", "bond_dissociation_enthalpy_ev": 4.168}
{"substituent": "methyl", "molecule": "CC#CNC(=S)NC", "product": "CC#CNC(=S)[N]C + [H]", "bond_dissociation_enthalpy_ev": 4.357}
{"substituent": "benzyl", "molecule": "CC#CNC(=S)NCc1ccccc1", "product": "CC#CNC(=S)[N]Cc1ccccc1 + [H]", "bond_dissociation_enthalpy_ev": 4.416}
{"substituent": "mercapto", "molecule": "CC#CNC(=S)NS", "product": "CC#CNC(=S)[N]S + [H]", "bond_dissociation_enthalpy_ev": 3.547}
{"substituent": "H", "molecule": "CC#CNC(N)=S", "product": "CC#CNC([NH])=S + [H]", "bond_dissociation_enthalpy_ev": 4.308}